Geometry (calculated, isolated molecules, Å, at the energy minimum):

C(=C/c1cnccn1)/OC[C@H]1CCNc2nncnc21, C13H14N6O

34
C13H14N6O
C -0.5874 0.4208 -1.1661
C 1.7969 1.5581 1.8877
H 0.8387 -1.7524 -2.1148
H 0.1649 -1.0890 0.1745
H 2.6982 2.1477 1.8065
H 4.1468 -0.9224 4.7011
C 3.1726 -0.7512 4.2623
C -0.5486 -1.0144 -0.6444
H -1.1787 -2.5985 -3.5291
H 0.4389 0.7324 -1.3961
N -1.1507 -1.8838 -2.8211
O -0.4257 1.2814 1.0930
N -1.8734 1.6482 -2.8445
H -0.1709 -3.0020 -1.3845
H 0.8809 2.7129 0.3755
C 1.8606 0.4679 2.8560
C -1.5922 -0.6628 -3.2335
C -0.1713 -1.9792 -1.7548
C -2.5485 1.6258 -4.0084
N -2.2512 -0.6034 -4.3871
N 0.8775 -1.3447 4.0822
N 3.0713 0.2545 3.3973
H -2.1787 1.1291 0.1083
H -2.9689 2.5572 -4.3564
N -2.7436 0.5727 -4.7803
C -1.1486 1.3867 -0.1308
H 2.1977 -2.3750 5.2929
H -1.5319 -1.2878 -0.2540
H -0.2130 -0.1423 2.8144
H -1.1218 2.4113 -0.5007
C -1.3790 0.4974 -2.4449
C 0.7664 -0.3335 3.2240
C 2.0904 -1.5545 4.5965
C 0.7821 1.8929 1.0794

Rotational constants (GHz): 0.932, 0.149, 0.136

C(=C/c1cncnn1)/CSCc1nncs1, C9H9N5S2

25
C9H9N5S2
C 1.8183 -1.5587 -0.0801
H 1.6029 -2.1692 -2.1139
C 1.3350 0.8834 0.3750
N -1.6327 -0.0345 0.9343
C 0.2591 3.2262 0.0000
H -0.5387 -2.2902 1.2470
S -0.2451 -3.0831 -1.0247
C -2.7137 0.9751 -0.7090
H -1.9642 -3.0764 0.5578
N -2.2159 1.1213 0.4820
H -0.2091 4.1794 -0.1977
N 0.9106 1.2088 -0.8468
C -1.1615 -2.3665 0.3579
N 0.3487 2.4026 -1.0352
C 1.9373 -0.4280 0.6316
H 0.5126 -0.8673 -1.6413
S -2.5104 -0.5842 -1.3927
H 2.5338 -0.4713 1.5355
H 2.3329 -2.4363 0.2947
C 1.2317 1.8122 1.4249
C -1.7184 -1.0113 0.0781
N 0.6968 3.0016 1.2460
H 1.5966 1.5668 2.4151
C 0.9910 -1.7796 -1.2993
H -3.1976 1.7793 -1.2392

Rotational constants (GHz): 0.666, 0.429, 0.314